Relaxed molecules: calculated positions (Å); atoms in the order of the SMILES, hydrogens last

22
C8H13N
C -1.462 2.746 2.692
C -0.862 1.364 2.892
N -1.012 0.575 1.684
C 0.055 0.160 1.125
C 0.019 -0.632 -0.094
C 1.137 -1.061 -0.695
C 1.205 -1.828 -1.955
C 1.139 -1.086 -3.273
C 0.013 -1.983 -2.850
H -0.919 3.292 1.922
H -2.501 2.662 2.379
H -1.421 3.319 3.618
H -1.400 0.848 3.689
H 0.190 1.444 3.194
H 1.046 0.382 1.542
H -0.963 -0.858 -0.489
H 2.091 -0.812 -0.239
H 1.900 -2.657 -1.940
H 0.970 -0.021 -3.217
H 1.787 -1.413 -4.071
H -0.104 -2.926 -3.362
H -0.911 -1.515 -2.550

Bonds of each atom but hydrogen, with their lengths:
C1: C2 1.520, H10 1.089, H11 1.088, H12 1.090
C2: C1 1.520, N3 1.451, H13 1.091, H14 1.097
N3: C2 1.451, C4 1.274
C4: N3 1.274, C5 1.454, H15 1.098
C5: C4 1.454, C6 1.340, H16 1.082
C6: C5 1.340, C7 1.477, H17 1.086
C7: C6 1.477, C8 1.514, C9 1.499, H18 1.082
C8: C7 1.514, C9 1.500, H19 1.080, H20 1.079
C9: C7 1.499, C8 1.500, H21 1.079, H22 1.078

Double bonds: N3=C4, C5=C6

SMILES: CC/N=C/C=C/C1CC1


14
C4H5ClF3N
F 2.377 0.172 0.696
C 1.509 -0.789 0.347
F 1.950 -1.932 0.886
F 1.567 -0.923 -0.974
C 0.142 -0.460 0.866
N -0.992 -1.012 0.135
C -0.821 0.440 0.187
C -0.552 1.142 -1.106
Cl -2.104 1.598 -1.863
H 0.126 -0.465 1.948
H -1.711 -1.326 0.772
H -1.468 0.991 0.860
H 0.004 2.062 -0.948
H -0.030 0.502 -1.806

Bonds of each atom but hydrogen, with their lengths:
F1: C2 1.341
C2: F1 1.341, F3 1.338, F4 1.329, C5 1.499
F3: C2 1.338
F4: C2 1.329
C5: C2 1.499, N6 1.458, C7 1.483, H10 1.082
N6: C5 1.458, C7 1.463, H11 1.011
C7: C5 1.483, N6 1.463, C8 1.496, H12 1.084
C8: C7 1.496, Cl9 1.786, H13 1.087, H14 1.083
Cl9: C8 1.786

SMILES: FC(F)(F)[C@@H]1N[C@@H]1CCl


26
C7H15N3O
C 1.040 -3.574 0.236
O 0.436 -2.306 0.377
C 1.399 -1.283 0.443
C 0.665 0.038 0.676
N -0.074 -0.051 1.926
C 1.716 1.067 0.820
N 2.562 1.851 0.895
C -0.235 0.355 -0.538
N -1.093 1.506 -0.308
C -2.404 1.315 -0.907
C -0.502 2.744 -0.797
H 0.243 -4.311 0.211
H 1.704 -3.786 1.078
H 1.616 -3.632 -0.691
H 1.975 -1.230 -0.489
H 2.089 -1.458 1.274
H -0.590 -0.923 1.914
H -0.751 0.703 1.938
H -0.857 -0.530 -0.674
H 0.381 0.473 -1.441
H -3.034 2.173 -0.675
H -2.874 0.424 -0.496
H -2.356 1.214 -2.002
H -0.379 2.731 -1.891
H 0.470 2.910 -0.343
H -1.149 3.578 -0.534

Bonds of each atom but hydrogen, with their lengths:
C1: O2 1.412, H12 1.086, H13 1.093, H14 1.093
O2: C1 1.412, C3 1.407
C3: O2 1.407, C4 1.529, H15 1.097, H16 1.094
C4: C3 1.529, N5 1.455, C6 1.478, C8 1.544
N5: C4 1.455, H17 1.013, H18 1.013
C6: C4 1.478, N7 1.156
N7: C6 1.156
C8: C4 1.544, N9 1.454, H19 1.090, H20 1.099
N9: C8 1.454, C10 1.454, C11 1.456
C10: N9 1.454, H21 1.089, H22 1.088, H23 1.101
C11: N9 1.456, H24 1.101, H25 1.086, H26 1.088

Triple bond: C6#N7

SMILES: COC[C@@](N)(C#N)CN(C)C